Conformers, computed (isolated molecules, atoms numbered as in the SMILES, hydrogens last, machine-learned potential, ±0.1 kcal/mol)

**C#CC[C@H]1C[N@@]1C(C)(C)C**

conformer: shape | energy above the lowest (kcal/mol)
1: C2-C3-C4-C5 -149°; C5-N6-C7-C8 44° | 0.00
2: C2-C3-C4-C5 101°; C5-N6-C7-C8 36° | 0.69

**C#CC[C@H]1C[N@]1C(F)F**

1: C2-C3-C4-C5 90°; C5-N6-C7-F8 -34° | 0.00
2: C2-C3-C4-C5 -152°; C5-N6-C7-F8 -32° | 0.05
3: C2-C3-C4-C5 -25°; C5-N6-C7-F8 85° | 0.87
4: C2-C3-C4-C5 90°; C5-N6-C7-F8 89° | 1.06
5: C2-C3-C4-C5 -155°; C5-N6-C7-F8 87° | 1.80

**C#CC[C@H]1C[N@]1CCO**

1: C2-C3-C4-C5 -149°; C5-N6-C7-C8 -159°; N6-C7-C8-O9 69°; C7-C8-O9-H20 -75° | 0.00
2: C2-C3-C4-C5 -145°; C5-N6-C7-C8 -157°; N6-C7-C8-O9 -59°; C7-C8-O9-H20 50° | 0.60
3: C2-C3-C4-C5 90°; C5-N6-C7-C8 93°; N6-C7-C8-O9 58°; C7-C8-O9-H20 -44°; hydrogen bond O9-H···N6 2.29 Å | 1.09
4: C2-C3-C4-C5 89°; C5-N6-C7-C8 -161°; N6-C7-C8-O9 -58°; C7-C8-O9-H20 43°; hydrogen bond O9-H···N6 2.28 Å | 1.09
5: C2-C3-C4-C5 90°; C5-N6-C7-C8 99°; N6-C7-C8-O9 -61°; C7-C8-O9-H20 64° | 2.35

**C#CC[C@H]1C[N@@]1CCO**

1: C2-C3-C4-C5 -149°; C5-N6-C7-C8 -99°; N6-C7-C8-O9 -57°; C7-C8-O9-H20 43°; hydrogen bond O9-H···N6 2.24 Å | 0.00
2: C2-C3-C4-C5 91°; C5-N6-C7-C8 -99°; N6-C7-C8-O9 -58°; C7-C8-O9-H20 44°; hydrogen bond O9-H···N6 2.25 Å | 0.31
3: C2-C3-C4-C5 -152°; C5-N6-C7-C8 172°; N6-C7-C8-O9 57°; C7-C8-O9-H20 -44°; hydrogen bond O9-H···N6 2.27 Å | 0.39
4: C2-C3-C4-C5 92°; C5-N6-C7-C8 164°; N6-C7-C8-O9 57°; C7-C8-O9-H20 -41°; hydrogen bond O9-H···N6 2.25 Å | 0.83

**C#CC[C@H]1C[N@]1CO**

1: C2-C3-C4-C5 86°; C5-N6-C7-O8 -154°; N6-C7-O8-H17 -54° | 0.00
2: C2-C3-C4-C5 88°; C5-N6-C7-O8 87°; N6-C7-O8-H17 52° | 0.22
3: C2-C3-C4-C5 -152°; C5-N6-C7-O8 86°; N6-C7-O8-H17 53° | 0.24
4: C2-C3-C4-C5 -149°; C5-N6-C7-O8 -151°; N6-C7-O8-H17 -44° | 0.41
5: C2-C3-C4-C5 -23°; C5-N6-C7-O8 -155°; N6-C7-O8-H17 -53° | 0.70

**C#CC[C@H]1C[N@@]1CO**

1: C2-C3-C4-C5 -133°; C5-N6-C7-O8 36°; N6-C7-O8-H17 93° | 0.00
2: C2-C3-C4-C5 92°; C5-N6-C7-O8 150°; N6-C7-O8-H17 53° | 0.20
3: C2-C3-C4-C5 -148°; C5-N6-C7-O8 -91°; N6-C7-O8-H17 -48° | 0.42
4: C2-C3-C4-C5 92°; C5-N6-C7-O8 -94°; N6-C7-O8-H17 -46° | 0.81
5: C2-C3-C4-C5 -147°; C5-N6-C7-O8 22°; N6-C7-O8-H17 -170° | 1.59